## Electron affinities of radicals, calculated (gas phase, 298.15 K, machine-learned potential, ±0.5 kcal/mol)

| radical | anion | electron affinity (kcal/mol) |
| --- | --- | --- |
| O=CN1CCOC([S])C1 | O=CN1CCOC([S-])C1 | 62.5 |